Conformers of CP(C)[C@H]1CCCN[C@@H]1NC(=O)c1cccc2nc[nH]c12 (computed, isolated molecules, atoms numbered as in the SMILES, hydrogens last, ±0.4 kJ/mol):

| conformer | shape | relative energy (kJ/mol) |
| --- | --- | --- |
| 1 | C1-P2-C4-C5 156°; N8-C9-N10-C11 160°; C9-N10-C11-O12 9°; N10-C11-C13-C14 -7°; P2 on C4 axial; N10 on C9 axial; hydrogen bond N20-H···O12 2.16 Å | 0.0 |
| 2 | C1-P2-C4-C5 35°; N8-C9-N10-C11 97°; C9-N10-C11-O12 -2°; N10-C11-C13-C14 8°; P2 on C4 equatorial; N10 on C9 equatorial; hydrogen bond N20-H···O12 2.15 Å | 5.6 |
| 3 | C1-P2-C4-C5 -67°; N8-C9-N10-C11 96°; C9-N10-C11-O12 0°; N10-C11-C13-C14 143°; P2 on C4 equatorial; N10 on C9 equatorial | 9.6 |
| 4 | C1-P2-C4-C5 154°; N8-C9-N10-C11 108°; C9-N10-C11-O12 154°; N10-C11-C13-C14 -24°; P2 on C4 equatorial; N10 on C9 equatorial; hydrogen bond N20-H···O12 2.21 Å | 11.9 |
| 5 | C1-P2-C4-C5 159°; N8-C9-N10-C11 166°; C9-N10-C11-O12 6°; N10-C11-C13-C14 -7°; hydrogen bond N20-H···O12 2.17 Å | 18.7 |